Conformers (computed, gas phase, atoms numbered as in the SMILES, hydrogens last, ±0.004 eV):

CN(C)CC(=O)Nc1c[nH]nc1OC(F)(F)F

{"conformer": "1", "shape": "C1-N2-C4-C5 -78°; N2-C4-C5-O6 159°; C4-C5-N7-C8 178°; C5-N7-C8-C9 6°; N11-C12-O13-C14 -94°", "relative_energy_ev": 0.000}
{"conformer": "2", "shape": "C1-N2-C4-C5 158°; N2-C4-C5-O6 160°; C4-C5-N7-C8 -178°; C5-N7-C8-C9 2°; N11-C12-O13-C14 93°", "relative_energy_ev": 0.015}
{"conformer": "3", "shape": "C1-N2-C4-C5 160°; N2-C4-C5-O6 157°; C4-C5-N7-C8 -179°; C5-N7-C8-C9 1°; N11-C12-O13-C14 -1°", "relative_energy_ev": 0.046}
{"conformer": "4", "shape": "C1-N2-C4-C5 -64°; N2-C4-C5-O6 78°; C4-C5-N7-C8 175°; C5-N7-C8-C9 3°; N11-C12-O13-C14 -11°", "relative_energy_ev": 0.262}

C[C@@H](CS)CC(C)(C)C

{"conformer": "1", "shape": "C1-C2-C3-S4 -171°; C2-C3-S4-H16 63°; C1-C2-C5-C6 97°; C2-C5-C6-C7 67°", "relative_energy_ev": 0.000}
{"conformer": "2", "shape": "C1-C2-C3-S4 -67°; C2-C3-S4-H16 -66°; C1-C2-C5-C6 140°; C2-C5-C6-C7 56°", "relative_energy_ev": 0.014}
{"conformer": "3", "shape": "C1-C2-C3-S4 -70°; C2-C3-S4-H16 71°; C1-C2-C5-C6 139°; C2-C5-C6-C7 56°", "relative_energy_ev": 0.015}
{"conformer": "4", "shape": "C1-C2-C3-S4 60°; C2-C3-S4-H16 78°; C1-C2-C5-C6 144°; C2-C5-C6-C7 -66°", "relative_energy_ev": 0.045}
{"conformer": "5", "shape": "C1-C2-C3-S4 -60°; C2-C3-S4-H16 -169°; C1-C2-C5-C6 100°; C2-C5-C6-C7 67°", "relative_energy_ev": 0.049}

C=C[C@@H](F)Cc1ccc(F)cc1

{"conformer": "1", "shape": "C1-C2-C3-F4 -3°; C2-C3-C5-C6 66°; C3-C5-C6-C7 78°", "relative_energy_ev": 0.000}
{"conformer": "2", "shape": "C1-C2-C3-F4 129°; C2-C3-C5-C6 71°; C3-C5-C6-C7 84°", "relative_energy_ev": 0.004}
{"conformer": "3", "shape": "C1-C2-C3-F4 -3°; C2-C3-C5-C6 175°; C3-C5-C6-C7 81°", "relative_energy_ev": 0.008}
{"conformer": "4", "shape": "C1-C2-C3-F4 123°; C2-C3-C5-C6 -52°; C3-C5-C6-C7 104°", "relative_energy_ev": 0.008}
{"conformer": "5", "shape": "C1-C2-C3-F4 122°; C2-C3-C5-C6 177°; C3-C5-C6-C7 81°", "relative_energy_ev": 0.011}

CC(C)(C)C[C@@](O)(C#N)c1ccc(N)cc1

{"conformer": "1", "shape": "C1-C2-C5-C6 -73°; C2-C5-C6-O7 175°; C5-C6-O7-H28 -176°; C5-C6-C10-C11 66°; C12-C13-N14-H31 -158°", "relative_energy_ev": 0.000}
{"conformer": "2", "shape": "C1-C2-C5-C6 169°; C2-C5-C6-O7 175°; C5-C6-O7-H28 -175°; C5-C6-C10-C11 66°; C12-C13-N14-H31 158°", "relative_energy_ev": 0.001}
{"conformer": "3", "shape": "C1-C2-C5-C6 -51°; C2-C5-C6-O7 -172°; C5-C6-O7-H28 -169°; C5-C6-C10-C11 61°; C12-C13-N14-H31 26°", "relative_energy_ev": 0.036}
{"conformer": "4", "shape": "C1-C2-C5-C6 -52°; C2-C5-C6-O7 70°; C5-C6-O7-H28 172°; C5-C6-C10-C11 107°; C12-C13-N14-H31 -26°", "relative_energy_ev": 0.062}

COCC[C@@H](N=O)c1ccc(Cl)cc1

{"conformer": "1", "shape": "C1-O2-C3-C4 178°; O2-C3-C4-C5 -56°; C3-C4-C5-N6 -174°; C4-C5-N6-O7 -108°; C4-C5-C8-C9 110°", "relative_energy_ev": 0.000}
{"conformer": "2", "shape": "C1-O2-C3-C4 180°; O2-C3-C4-C5 60°; C3-C4-C5-N6 70°; C4-C5-N6-O7 15°; C4-C5-C8-C9 -64°", "relative_energy_ev": 0.058}
{"conformer": "3", "shape": "C1-O2-C3-C4 180°; O2-C3-C4-C5 179°; C3-C4-C5-N6 68°; C4-C5-N6-O7 -122°; C4-C5-C8-C9 124°", "relative_energy_ev": 0.076}
{"conformer": "4", "shape": "C1-O2-C3-C4 -72°; O2-C3-C4-C5 -54°; C3-C4-C5-N6 174°; C4-C5-N6-O7 8°; C4-C5-C8-C9 -72°", "relative_energy_ev": 0.080}
{"conformer": "5", "shape": "C1-O2-C3-C4 175°; O2-C3-C4-C5 -65°; C3-C4-C5-N6 74°; C4-C5-N6-O7 -128°; C4-C5-C8-C9 121°", "relative_energy_ev": 0.087}

OCC/C=C/C=N/S

{"conformer": "1", "shape": "H9-O1-C2-C3 -52°; O1-C2-C3-C4 65°; C2-C3-C4-C5 -109°; C4-C5-C6-N7 180°; C6-N7-S8-H17 179°", "relative_energy_ev": 0.000}
{"conformer": "2", "shape": "H9-O1-C2-C3 -177°; O1-C2-C3-C4 63°; C2-C3-C4-C5 121°; C4-C5-C6-N7 179°; C6-N7-S8-H17 179°", "relative_energy_ev": 0.026}
{"conformer": "3", "shape": "H9-O1-C2-C3 179°; O1-C2-C3-C4 176°; C2-C3-C4-C5 116°; C4-C5-C6-N7 180°; C6-N7-S8-H17 -180°", "relative_energy_ev": 0.045}
{"conformer": "4", "shape": "H9-O1-C2-C3 66°; O1-C2-C3-C4 175°; C2-C3-C4-C5 117°; C4-C5-C6-N7 -179°; C6-N7-S8-H17 179°", "relative_energy_ev": 0.050}
{"conformer": "5", "shape": "H9-O1-C2-C3 -77°; O1-C2-C3-C4 63°; C2-C3-C4-C5 113°; C4-C5-C6-N7 -180°; C6-N7-S8-H17 -179°", "relative_energy_ev": 0.052}